Reaction energies (computed, isolated molecules, 298.15 K, ±0.7 kcal/mol):

| reaction | type | reaction enthalpy (kcal/mol) | ΔG (kcal/mol) | log10 K |
| --- | --- | --- | --- | --- |
| COc1nc(C#N)co1 + O[N+](=O)[O-] (nitric acid) = COc1nc(C#N)c([N+](=O)[O-])o1 + O (water) | nitration of the aromatic ring with nitric acid | -18.5 | -17.4 | 12.8 |
| COc1nc(C(C)=O)co1 + CN (methylamine) = CN=C(C)c1coc(OC)n1 + O (water) | imine formation with methylamine | -0.6 | 0.4 | -0.3 |
| COc1nc(C(C)C)co1 + O[N+](=O)[O-] (nitric acid) = COc1nc(C(C)C)c([N+](=O)[O-])o1 + O (water) | nitration of the aromatic ring with nitric acid | -24.8 | -23.7 | 17.3 |
| COc1nc(C(N)=O)co1 + ClCl (chlorine) = COc1nc(C(N)=O)c(Cl)o1 + Cl (hydrogen chloride) | chlorination of the aromatic ring | -23.9 | -23.5 | 17.2 |